Acidities (computed, gas phase, 298.15 K, machine-learned potential, ±0.03 eV)

CN(C)COC(=O)CC(F)(F)F

ion formed: atom; deprotonation enthalpy (eV)
CN(C)COC(=O)[CH-]C(F)(F)F: C; 15.138

CC(=O)C(O)c1ccc(Cl)cc1

CC(=O)[C-](O)c1ccc(Cl)cc1: C; 14.954
[CH2-]C(=O)C(O)c1ccc(Cl)cc1: C; 15.213
CC(=O)C([O-])c1ccc(Cl)cc1: O; 15.405

CC(C)(C)c1cccc(C(=O)CN)c1

CC(C)(C)c1cccc(C(=O)[CH-]N)c1: C; 15.526
CC(C)(C)c1cccc(C(=O)C[NH-])c1: N; 16.453

CC(=O)c1ccc2cc(N(C)C)oc2c1

[CH2-]C(=O)c1ccc2cc(N(C)C)oc2c1: C; 15.834

C#Cc1ccc2c(C(N)=O)c[nH]c2c1

C#Cc1ccc2c(C(N)=O)c[n-]c2c1: N; 14.448
C#Cc1ccc2c(C([NH-])=O)c[nH]c2c1: N; 15.309
[C-]#Cc1ccc2c(C(N)=O)c[nH]c2c1: C; 15.955